## Conformers, calculated (isolated molecules, atoms numbered as in the SMILES, hydrogens last, machine-learned potential, ±0.1 kcal/mol)

### NNc1cc(C(=O)c2ccc3cncnc3c2)c2cncnc2c1

| conformer | shape | ΔE (kcal/mol) |
| --- | --- | --- |
| 1 | H25-N1-N2-C3 38°; N1-N2-C3-C4 -165°; C4-C5-C6-O7 136°; C5-C6-C8-C9 159° | 0.00 |
| 2 | H25-N1-N2-C3 38°; N1-N2-C3-C4 -164°; C4-C5-C6-O7 -51°; C5-C6-C8-C9 164° | 0.73 |
| 3 | H25-N1-N2-C3 36°; N1-N2-C3-C4 28°; C4-C5-C6-O7 140°; C5-C6-C8-C9 156° | 1.30 |
| 4 | H25-N1-N2-C3 38°; N1-N2-C3-C4 -165°; C4-C5-C6-O7 49°; C5-C6-C8-C9 21° | 1.34 |
| 5 | H25-N1-N2-C3 36°; N1-N2-C3-C4 26°; C4-C5-C6-O7 -49°; C5-C6-C8-C9 163° | 2.00 |

### CC#Cc1cccnc1O

| conformer | shape | ΔE (kcal/mol) |
| --- | --- | --- |
| 1 | N8-C9-O10-H17 0° | 0.00 |
| 2 | N8-C9-O10-H17 -180° | 1.34 |

### O=C(C[C@@H]1CC[C@@]2(C(F)(F)F)NC[C@H]2C1)c1cn[nH]c1

| conformer | shape | ΔE (kcal/mol) |
| --- | --- | --- |
| 1 | O1-C2-C3-C4 -11°; C2-C3-C4-C5 -71°; C6-C7-C8-F9 -55°; O1-C2-C16-C17 -179° | 0.00 |
| 2 | O1-C2-C3-C4 10°; C2-C3-C4-C5 -169°; C6-C7-C8-F9 63°; O1-C2-C16-C17 179° | 0.07 |
| 3 | O1-C2-C3-C4 15°; C2-C3-C4-C5 -168°; C6-C7-C8-F9 64°; O1-C2-C16-C17 2° | 0.56 |
| 4 | O1-C2-C3-C4 -104°; C2-C3-C4-C5 -179°; C6-C7-C8-F9 -55°; O1-C2-C16-C17 -177° | 0.77 |
| 5 | O1-C2-C3-C4 11°; C2-C3-C4-C5 -165°; C6-C7-C8-F9 -177°; O1-C2-C16-C17 -179° | 0.82 |

### O=C(C[C@@H]1CC[C@]2(C(F)(F)F)NC[C@@H]2C1)c1cn[nH]c1

| conformer | shape | ΔE (kcal/mol) |
| --- | --- | --- |
| 1 | O1-C2-C3-C4 -10°; C2-C3-C4-C5 -72°; C6-C7-C8-F9 62°; O1-C2-C16-C17 179° | 0.00 |
| 2 | O1-C2-C3-C4 101°; C2-C3-C4-C5 -67°; C6-C7-C8-F9 -177°; O1-C2-C16-C17 176° | 0.54 |
| 3 | O1-C2-C3-C4 67°; C2-C3-C4-C5 -174°; C6-C7-C8-F9 62°; O1-C2-C16-C17 -178° | 0.73 |
| 4 | O1-C2-C3-C4 -67°; C2-C3-C4-C5 -66°; C6-C7-C8-F9 -57°; O1-C2-C16-C17 177° | 0.78 |
| 5 | O1-C2-C3-C4 -6°; C2-C3-C4-C5 -67°; C6-C7-C8-F9 55°; O1-C2-C16-C17 -179° | 2.43 |